Deprotonation enthalpies of N#CCNc1nnns1 (calculated, isolated molecules, 298.15 K, ±0.5 kcal/mol)

ion formed: atom | deprotonation enthalpy (kcal/mol)
- N#CC[N-]c1nnns1: N | 324.3
- N#C[CH-]Nc1nnns1: C | 343.8